## Calculated vibrations (isolated molecules, harmonic)

### O=[N+]([O-])c1ccc(Cc2cccc(O)c2)cc1, C13H11NO3

Harmonic vibrations (cm^-1): 11, 15, 43, 56, 110, 176, 214, 229, 265, 285, 338, 347, 388, 417, 441, 458, 476, 526, 533, 557, 614, 642, 664, 698, 712, 747, 772, 792, 816, 852, 861, 872, 889, 897, 933, 973, 983, 986, 999, 1016, 1036, 1107, 1120, 1134, 1175, 1179, 1196, 1201, 1212, 1225, 1303, 1312, 1339, 1345, 1353, 1360, 1387, 1447, 1483, 1514, 1529, 1534, 1584, 1643, 1648, 1655, 1668, 3041, 3086, 3172, 3181, 3186, 3187, 3189, 3202, 3234, 3234, 3842
Zero-point energy: 135.6 kcal/mol
Entropy at 298.15 K (vibrations below 60 cm^-1 counted as 60): 498.3 J/(mol K)
Rotational constants (GHz): 1.244, 0.192, 0.185

### CCC[C@H](F)S, C4H9FS

Harmonic vibrations (cm^-1): 81, 104, 147, 244, 252, 300, 345, 400, 487, 751, 798, 857, 867, 940, 970, 1063, 1096, 1148, 1173, 1253, 1281, 1333, 1338, 1376, 1414, 1421, 1481, 1503, 1509, 1518, 2712, 3034, 3037, 3043, 3078, 3090, 3100, 3116, 3120
Zero-point energy: 78.3 kcal/mol
Entropy at 298.15 K (vibrations below 60 cm^-1 counted as 60): 364.4 J/(mol K)
Rotational constants (GHz): 5.980, 1.320, 1.139

### CC(C)(C)[C@H]1CCC[C@H](S(C)(=O)=O)N1, C10H21NO2S

Harmonic vibrations (cm^-1): 39, 48, 65, 126, 166, 183, 201, 217, 232, 247, 255, 269, 281, 309, 322, 336, 354, 393, 403, 442, 454, 485, 500, 526, 541, 613, 702, 771, 788, 800, 841, 877, 900, 948, 950, 954, 960, 961, 964, 976, 1022, 1042, 1063, 1086, 1102, 1118, 1162, 1169, 1211, 1225, 1250, 1266, 1292, 1297, 1320, 1338, 1346, 1354, 1362, 1377, 1391, 1398, 1402, 1406, 1411, 1432, 1462, 1462, 1479, 1486, 1488, 1494, 1497, 1506, 1508, 1513, 1526, 1541, 2955, 3025, 3029, 3033, 3034, 3043, 3045, 3056, 3062, 3085, 3099, 3100, 3101, 3104, 3107, 3112, 3119, 3120, 3166, 3176, 3538
Zero-point energy: 194.9 kcal/mol
Entropy at 298.15 K (vibrations below 60 cm^-1 counted as 60): 512.1 J/(mol K)
Rotational constants (GHz): 1.067, 0.429, 0.372

### NCC(F)CN, C3H9FN2

Harmonic vibrations (cm^-1): 109, 131, 181, 257, 277, 325, 407, 471, 543, 819, 854, 889, 901, 1027, 1057, 1076, 1134, 1155, 1207, 1213, 1289, 1344, 1382, 1405, 1414, 1455, 1485, 1505, 1661, 1670, 2992, 3046, 3063, 3078, 3099, 3503, 3511, 3588, 3596
Zero-point energy: 83.1 kcal/mol
Entropy at 298.15 K (vibrations below 60 cm^-1 counted as 60): 346.9 J/(mol K)
Rotational constants (GHz): 7.900, 1.971, 1.702